Calculated proton affinities (isolated molecules, 298.15 K, ±0.6 kcal/mol)

COC(=O)C1CCCC(C#N)O1:

| ion formed | atom | proton affinity (kcal/mol) |
| --- | --- | --- |
| COC(=[OH+])C1CCCC(C#N)O1 | O | 203.0 |
| COC(=O)C1CCCC(C#[NH+])O1 | N | 193.3 |
| COC(=O)C1CCCC(C#N)[OH+]1 | O | 192.4 |
| C[OH+]C(=O)C1CCCC(C#N)O1 | O | 185.6 |

COC(=O)C1CCCC(C(=O)OC)O1:

| ion formed | atom | proton affinity (kcal/mol) |
| --- | --- | --- |
| COC(=O)C1CCCC(C(=[OH+])OC)O1 | O | 219.1 |

COC(=O)C1CCCC(C(C)=O)O1:

| ion formed | atom | proton affinity (kcal/mol) |
| --- | --- | --- |
| COC(=O)C1CCCC(C(C)=[OH+])O1 | O | 215.0 |

COC(=O)C1CCCC(C(F)(F)F)O1:

| ion formed | atom | proton affinity (kcal/mol) |
| --- | --- | --- |
| COC(=[OH+])C1CCCC(C(F)(F)F)O1 | O | 203.7 |
| COC(=O)C1CCCC(C(F)(F)F)[OH+]1 | O | 194.9 |
| C[OH+]C(=O)C1CCCC(C(F)(F)F)O1 | O | 185.5 |